Computed enthalpies of isomers of C10H18N2O2 (isolated molecules, 298.15 K, ±1 kJ/mol)

isomer: enthalpy above the lowest of these (kJ/mol)
CC(=O)N[C@@H]1CC[C@@H](NC(C)=O)CC1: 0
CC(=O)N[C@@H]1CC[C@H](NC(C)=O)CC1: 26